## Bonds broken and formed (computed, isolated molecules, 298.15 K, bond dissociation enthalpies in kcal/mol, ±0.5 kcal/mol)

CN1CCCCC1 + OO (hydrogen peroxide) → OCN1CCCCC1 + O (water); broken C-H in CN1CCCCC1 92.6, O-O in OO (hydrogen peroxide) 50.1; formed C-O in OCN1CCCCC1 90.2, H-O in O (water) 118.6; ΔH 142.7 - 208.8 = -66.1 kcal/mol